Calculated electron affinities of radicals (gas phase, 298.15 K, ±2 kJ/mol)

radical	anion	electron affinity (kJ/mol)
O=C1[CH]CCC=C1	O=C1C=CCC[CH-]1	157
[C]#CCCN(C=O)CCC=C	[C-]#CCCN(C=O)CCC=C	319